**Calculated molecules in contact (isolated molecules, best geometry found, against the relaxed molecules far apart, from a machine-learned potential, ±0.1 kcal/mol)**

pair                                       interaction energy (kcal/mol)  closest contact
O=CCC(=O)Cl with hydrogen cyanide (C#N)    -4.7                           H···N 2.72 Å
O=C=NCF with trimethylamine (CN(C)C)       -6.7                           H···H 2.53 Å
C=CCB(O)O with dimethyl ether (COC)        -8.1                           H···O 1.80 Å
O=CC(=O)CF with tetrahydrofuran (C1CCOC1)  -8.3                           O···H 2.55 Å